Calculated positions (Å), relaxed molecules. Atoms in the order of the SMILES, hydrogens last

# C=CO[C@H](/C=C/CF)C(C)=O

Positions:
C1 -0.268 -2.841 1.343
C2 0.419 -2.607 0.225
O3 0.514 -1.440 -0.466
C4 -0.236 -0.350 0.046
C5 -0.191 0.736 -0.980
C6 -1.250 1.483 -1.281
C7 -1.229 2.611 -2.253
F8 0.032 2.789 -2.788
C9 0.353 0.186 1.361
C10 1.847 0.157 1.504
O11 -0.389 0.639 2.201
H12 -0.855 -2.097 1.858
H13 -0.236 -3.835 1.756
H14 1.001 -3.374 -0.264
H15 -1.266 -0.650 0.250
H16 0.764 0.920 -1.454
H17 -2.206 1.296 -0.804
H18 -1.916 2.421 -3.080
H19 -1.521 3.544 -1.769
H20 2.321 0.566 0.611
H21 2.136 0.722 2.383
H22 2.178 -0.877 1.600

# C#C[C@H]1O[C@H]1[S@](C)=O

Positions:
C1 1.894 -0.458 -2.543
C2 0.818 -0.578 -2.017
C3 -0.489 -0.723 -1.431
O4 -0.574 -1.445 -0.185
C5 -0.854 -0.061 -0.173
S6 0.338 0.982 0.688
C7 -0.092 0.333 2.306
O8 -0.217 2.351 0.604
H9 2.849 -0.348 -2.995
H10 -1.291 -0.955 -2.121
H11 -1.881 0.244 0.015
H12 0.114 -0.736 2.324
H13 0.530 0.852 3.032
H14 -1.144 0.541 2.496